# Heats of reaction (calculated, gas phase, 298.15 K, ±0.6 kcal/mol)

| reaction | type | reaction enthalpy (kcal/mol) |
| --- | --- | --- |
| N#CCCCB(O)O + water (O) = NC(=O)CCCB(O)O | addition of water to the C≡N bond | -20.5 |
| N#CCCCB(O)O + chlorine (ClCl) = N#CCC(Cl)CB(O)O + hydrogen chloride (Cl) | chlorination of a saturated carbon | -30.3 |
| N#CCCCB(O)O + methane (C) = CCB(O)O + CCC#N | exchange of groups with methane | 3.8 |
| N#CCCCB(O)O + methane (C) = acetonitrile (CC#N) + CCCB(O)O | exchange of groups with methane | 3.3 |
| C=COCCOC + hydrogen ([H][H]) = CCOCCOC | hydrogenation of the C=C bond | -26.7 |
| C=COCCOC + hydrogen bromide (Br) = COCCOCCBr | addition of hydrogen bromide to the C=C bond | -12.1 |
| C=COCCOC + 1,3-butadiene (C=CC=C) = COCCOC1CC=CCC1 | Diels-Alder reaction with 1,3-butadiene | -37.1 |
| C=COCCOC + methane (C) = methyl vinyl ether (C=COC) + CCOC | exchange of groups with methane | 3.8 |
| C=CC(=O)OCN + water (O) = NCOC(=O)CCO | addition of water to the C=C bond | -9.7 |
| C=CC(=O)OCN + water (O) = CC(O)C(=O)OCN | addition of water to the C=C bond | -12.5 |
| C=CC(=O)OCN + chlorine (ClCl) = C=CC(=O)OC(N)Cl + hydrogen chloride (Cl) | chlorination of a saturated carbon | -29.2 |
| C=CC(=O)OCN + 1,3-butadiene (C=CC=C) = NCOC(=O)C1CC=CCC1 | Diels-Alder reaction with 1,3-butadiene | -38.0 |
| CC(=O)NC[N+](=O)[O-] + methane (C) = ethane (CC) + O=CNC[N+](=O)[O-] | exchange of groups with methane | 10.0 |
| CC(=O)NC[N+](=O)[O-] + water (O) = acetic acid (CC(=O)O) + NC[N+](=O)[O-] | hydrolysis of the C(=O)-N bond | 3.6 |
| CC(=O)NC[N+](=O)[O-] + chlorine (ClCl) = CC(=O)NC(Cl)[N+](=O)[O-] + hydrogen chloride (Cl) | chlorination of a saturated carbon | -23.6 |